# Deprotonation enthalpies, computed (gas phase, 298.15 K, ±0.5 kcal/mol)

## CS(=O)(=O)OCC1CC1

ion formed,atom,deprotonation enthalpy (kcal/mol)
[CH2-]S(=O)(=O)OCC1CC1,C,363.7

## CS(=O)(=O)OCC1CCC1

ion formed,atom,deprotonation enthalpy (kcal/mol)
[CH2-]S(=O)(=O)OCC1CCC1,C,362.6